Computed reaction enthalpies from bond strengths (isolated molecules, 298.15 K, bond dissociation enthalpies in kJ/mol, ±2 kJ/mol)

CC#CCC(=O)C(=O)O + [H][H] (hydrogen) → CC#CC + O=CC(=O)O: ΔH -13.9 kJ/mol
  broken: C-C in CC#CCC(=O)C(=O)O 312.4, H-H in [H][H] (hydrogen) 435.4
  formed: C-H in CC#CC 379.9, C-H in O=CC(=O)O 381.8

CP(C)CC(=O)C(=O)O + C (methane) → CC(=O)C(=O)O (pyruvic acid) + CP(C)C: ΔH 14.6 kJ/mol
  broken: C-C in CP(C)CC(=O)C(=O)O 356.2, C-H in C (methane) 438.0
  formed: C-C in CC(=O)C(=O)O (pyruvic acid) 371.9, C-H in CP(C)C 407.7